## Enthalpies of isomers, computed (gas phase, 298.15 K)

### C6H11FN4 (±0.5 kcal/mol)

isomer                         ΔH relative to the lowest isomer listed (kcal/mol)
CN[C@@H](C)[C@H](F)c1cn[nH]n1  0.0
CN(C)Cc1cnn(CF)n1              8.7

### C11H15N3O3S (±0.3 kcal/mol)

isomer                                       ΔH relative to the lowest isomer listed (kcal/mol)
O=S(=O)(N[C@@H]1C[C@H](/C=N/O)CN1)c1ccccc1   0.0
O=S(=O)(N[C@@H]1C[C@H](/C=N\O)CN1)c1ccccc1   0.1
O=S(=O)(N[C@@H]1C[C@@H](/C=N/O)CN1)c1ccccc1  0.1
O=S(=O)(N[C@@H]1C[C@@H](/C=N\O)CN1)c1ccccc1  1.1

### C15H20OS (±0.7 kcal/mol)

isomer                                   ΔH relative to the lowest isomer listed (kcal/mol)
c1ccc(O[C@@H]2CCC[C@@H]3CCS[C@H]3C2)cc1  0.0
CSc1cc(CCO)ccc1/C=C/C1CCC1               29.4
C=C[C@@H](S/C=C/Oc1ccccc1)C(C)(C)C       30.8
C=C[C@@H](S/C=C\C(C)C)c1ccc(OC)cc1       33.7

### C16H30 (±0.3 kcal/mol)

isomer                                 ΔH relative to the lowest isomer listed (kcal/mol)
CC(C)(C)CC(C)(C)[C@@]12CCCC[C@@H]1CC2  0.0
CC(C)(C)CC(C)(C)[C@@]12CCCC[C@H]1CC2   20.5